Computed bond strengths (gas phase, 298.15 K, some bonds left out, from a machine-learned potential, ±0.4 kcal/mol):

CC(C)(C)CO[N+](=O)[O-]:

bond: radicals formed; bond dissociation enthalpy (kcal/mol)
C-H: [CH2]C(C)(C)CO[N+](=O)[O-] + hydrogen atom ([H]); 102.7
C-H: CC(C)(C)[CH]O[N+](=O)[O-] + hydrogen atom ([H]); 99.3
C-C: tert-butyl radical (C[C](C)C) + [CH2]O[N+](=O)[O-]; 88.3
C-C: methyl radical ([CH3]) + C[C](C)CO[N+](=O)[O-]; 87.5
C-O: [CH2]C(C)(C)C + [O][N+](=O)[O-]; 84.4
N-O: CC(C)(C)C[O] + O=[N+][O-]; 40.9

CCCO[N+](=O)[O-]:

C-H: [CH2]CCO[N+](=O)[O-] + hydrogen atom ([H]); 102.0
C-H: C[CH]CO[N+](=O)[O-] + hydrogen atom ([H]); 99.2
C-C: methyl radical ([CH3]) + [CH2]CO[N+](=O)[O-]; 90.8
C-C: ethyl radical ([CH2]C) + [CH2]O[N+](=O)[O-]; 90.1
C-O: [CH2]CC + [O][N+](=O)[O-]; 83.7
N-O: CCC[O] + O=[N+][O-]; 41.7

ethyl nitrate (CCO[N+](=O)[O-]):

C-H: [CH2]CO[N+](=O)[O-] + hydrogen atom ([H]); 103.0
C-C: methyl radical ([CH3]) + [CH2]O[N+](=O)[O-]; 91.2
C-O: ethyl radical ([CH2]C) + [O][N+](=O)[O-]; 83.4
N-O: CC[O] + O=[N+][O-]; 41.9